# Reaction energies (computed, isolated molecules, 298.15 K, ±0.5 to 1.1 kcal/mol)

| reaction | heat of reaction (kcal/mol) | ΔG (kcal/mol) |
| --- | --- | --- |
| Cc1cc2cccc(O)c2[nH]1 + O[N+](=O)[O-] → Cc1cc2cc([N+](=O)[O-])cc(O)c2[nH]1 + O | -32.9 | -31.5 |
| Cc1cc2cccc(O)c2[nH]1 + O[N+](=O)[O-] → Cc1[nH]c2c(O)cccc2c1[N+](=O)[O-] + O | -32.2 | -30.5 |
| CC#Cc1ccc(CC#N)[nH]1 + C → C#Cc1ccc(CC#N)[nH]1 + CC | 7.5 | 7.7 |
| CC#Cc1ccc(CC#N)[nH]1 + ClCl → N#CCc1ccc(C#CCCl)[nH]1 + Cl | -24.1 | -23.1 |
| CC(=O)Nc1cccc(-c2ccccc2)c1CN + C → CC + NCc1c(NC=O)cccc1-c1ccccc1 | 9.2 | 8.8 |
| CC(=O)Nc1cccc(-c2ccccc2)c1CN + O → CC(=O)O + NCc1c(N)cccc1-c1ccccc1 | 2.6 | 0.7 |
| C#Cc1cc(O)cc(Br)c1 + O[N+](=O)[O-] → C#Cc1cc(O)cc(Br)c1[N+](=O)[O-] + O | -21.1 | -20.0 |
| C#Cc1cc(O)cc(Br)c1 + [H][H] → C=Cc1cc(O)cc(Br)c1 | -41.5 | -32.7 |
| C#CC1NC1c1ccc([N+](=O)[O-])cc1 + [H][H] → C=CC1NC1c1ccc([N+](=O)[O-])cc1 | -42.6 | -33.6 |
| C#CC1NC1c1ccc([N+](=O)[O-])cc1 + ClCl → C#CC1(Cl)NC1c1ccc([N+](=O)[O-])cc1 + Cl | -26.3 | -25.5 |
| O=C(Nc1ccc2nc[nH]c2c1)c1ccccc1 + ClCl → O=C(Nc1ccc2nc[nH]c2c1)c1cccc(Cl)c1 + Cl | -28.9 | -28.2 |
| O=C(Nc1ccc2nc[nH]c2c1)c1ccccc1 + O[N+](=O)[O-] → O=C(Nc1ccc2nc[nH]c2c1)c1cccc([N+](=O)[O-])c1 + O | -29.1 | -27.4 |
| COC(C)CF + C → CCF + CCOC | 3.7 | 2.0 |
| COC(C)CF + ClCl → COC(C)(Cl)CF + Cl | -34.7 | -33.1 |
| CC(CS)CS(C)(=O)=O + C → CC(C)CS + CS(C)(=O)=O | 3.3 | 0.6 |
| CC(CS)CS(C)(=O)=O + ClCl → CC(CS)C(Cl)S(C)(=O)=O + Cl | -26.1 | -25.4 |